Bonds broken and formed (computed, isolated molecules, 298.15 K, bond dissociation enthalpies in kJ/mol, ±2 kJ/mol)

NCNNc1ccsc1 + C -> CCN + NNc1ccsc1: ΔH 12 kJ/mol
  broken: C-N in NCNNc1ccsc1 257, C-H in C 438
  formed: C-C in CCN 345, N-H in NNc1ccsc1 338

C#CCC=Cc1cccc([N+](=O)[O-])c1 + S -> C#CS + CC=Cc1cccc([N+](=O)[O-])c1: ΔH 25 kJ/mol
  broken: C-C in C#CCC=Cc1cccc([N+](=O)[O-])c1 444, S-H in S 380
  formed: C-S in C#CS 450, C-H in CC=Cc1cccc([N+](=O)[O-])c1 349